Calculated conformers (isolated molecules, atoms numbered as in the SMILES, hydrogens last, from a machine-learned potential, ±0.4 kJ/mol)

CC(=O)[C@@H]1CCCC[C@H]1C(C)C

| conformer | shape | ΔE (kJ/mol) |
| --- | --- | --- |
| 1 | C1-C2-C4-C5 -103°; C8-C9-C10-C11 -68°; C2 on C4 equatorial; C10 on C9 equatorial | 0.0 |
| 2 | C1-C2-C4-C5 61°; C8-C9-C10-C11 -63°; C2 on C4 equatorial; C10 on C9 equatorial | 1.4 |
| 3 | C1-C2-C4-C5 57°; C8-C9-C10-C11 77°; C2 on C4 equatorial; C10 on C9 equatorial | 5.4 |
| 4 | C1-C2-C4-C5 -106°; C8-C9-C10-C11 -162°; C2 on C4 equatorial; C10 on C9 equatorial | 6.0 |
| 5 | C1-C2-C4-C5 57°; C8-C9-C10-C11 -156°; C2 on C4 equatorial; C10 on C9 equatorial | 12.2 |

C/C(Br)=C\P(C)C

| conformer | shape | ΔE (kJ/mol) |
| --- | --- | --- |
| 1 | C2-C4-P5-C6 -129° | 0.0 |
| 2 | C2-C4-P5-C6 53° | 20.3 |

CCCOC(=O)/C=C/[SiH3]

| conformer | shape | ΔE (kJ/mol) |
| --- | --- | --- |
| 1 | C1-C2-C3-O4 64°; C2-C3-O4-C5 -179°; C3-O4-C5-O6 0°; O4-C5-C7-C8 180° | 0.0 |
| 2 | C1-C2-C3-O4 177°; C2-C3-O4-C5 83°; C3-O4-C5-O6 1°; O4-C5-C7-C8 -179° | 0.3 |
| 3 | C1-C2-C3-O4 180°; C2-C3-O4-C5 179°; C3-O4-C5-O6 0°; O4-C5-C7-C8 179° | 0.5 |
| 4 | C1-C2-C3-O4 60°; C2-C3-O4-C5 84°; C3-O4-C5-O6 1°; O4-C5-C7-C8 -179° | 0.6 |
| 5 | C1-C2-C3-O4 -63°; C2-C3-O4-C5 180°; C3-O4-C5-O6 0°; O4-C5-C7-C8 0° | 2.4 |

C=C[C@@H](S/C=C\S(C)(=O)=O)c1ccc(C#N)cc1

| conformer | shape | ΔE (kJ/mol) |
| --- | --- | --- |
| 1 | C1-C2-C3-S4 117°; C2-C3-S4-C5 -61°; C3-S4-C5-C6 -169°; C5-C6-S7-C8 86°; C2-C3-C11-C12 117° | 0.0 |
| 2 | C1-C2-C3-S4 -126°; C2-C3-S4-C5 -170°; C3-S4-C5-C6 -170°; C5-C6-S7-C8 90°; C2-C3-C11-C12 106° | 2.0 |
| 3 | C1-C2-C3-S4 112°; C2-C3-S4-C5 177°; C3-S4-C5-C6 -170°; C5-C6-S7-C8 89°; C2-C3-C11-C12 -66° | 3.6 |
| 4 | C1-C2-C3-S4 -5°; C2-C3-S4-C5 -69°; C3-S4-C5-C6 -174°; C5-C6-S7-C8 91°; C2-C3-C11-C12 129° | 3.7 |
| 5 | C1-C2-C3-S4 -1°; C2-C3-S4-C5 75°; C3-S4-C5-C6 -150°; C5-C6-S7-C8 -70°; C2-C3-C11-C12 157° | 8.8 |

CC[C@@H](CO)c1ccc(C#N)cc1

| conformer | shape | ΔE (kJ/mol) |
| --- | --- | --- |
| 1 | C1-C2-C3-C4 176°; C2-C3-C4-O5 -175°; C3-C4-O5-H22 -62°; C2-C3-C6-C7 123° | 0.0 |
| 2 | C1-C2-C3-C4 175°; C2-C3-C4-O5 -62°; C3-C4-O5-H22 -179°; C2-C3-C6-C7 122° | 3.1 |
| 3 | C1-C2-C3-C4 67°; C2-C3-C4-O5 -176°; C3-C4-O5-H22 -61°; C2-C3-C6-C7 124° | 3.8 |
| 4 | C1-C2-C3-C4 171°; C2-C3-C4-O5 57°; C3-C4-O5-H22 176°; C2-C3-C6-C7 120° | 3.9 |
| 5 | C1-C2-C3-C4 57°; C2-C3-C4-O5 52°; C3-C4-O5-H22 175°; C2-C3-C6-C7 -63° | 5.3 |

CC(=O)/C=C/C(=O)OCc1ccc(C)cc1

| conformer | shape | ΔE (kJ/mol) |
| --- | --- | --- |
| 1 | C1-C2-C4-C5 -2°; C4-C5-C6-O7 -2°; C5-C6-O8-C9 178°; C6-O8-C9-C10 -87°; O8-C9-C10-C11 93° | 0.0 |
| 2 | C1-C2-C4-C5 0°; C4-C5-C6-O7 177°; C5-C6-O8-C9 176°; C6-O8-C9-C10 -82°; O8-C9-C10-C11 103° | 1.1 |
| 3 | C1-C2-C4-C5 0°; C4-C5-C6-O7 0°; C5-C6-O8-C9 -180°; C6-O8-C9-C10 180°; O8-C9-C10-C11 90° | 2.5 |
| 4 | C1-C2-C4-C5 1°; C4-C5-C6-O7 2°; C5-C6-O8-C9 180°; C6-O8-C9-C10 -178°; O8-C9-C10-C11 -99° | 2.6 |
| 5 | C1-C2-C4-C5 1°; C4-C5-C6-O7 -178°; C5-C6-O8-C9 -179°; C6-O8-C9-C10 -180°; O8-C9-C10-C11 103° | 3.4 |